**Vibrations (computed, isolated molecules, harmonic)**

BrC=C=CCc1ccco1, C8H7BrO

Harmonic vibrations (cm^-1): 17, 34, 94, 131, 181, 236, 287, 351, 458, 546, 610, 638, 666, 683, 746, 756, 821, 867, 878, 897, 923, 957, 1028, 1044, 1103, 1142, 1164, 1206, 1224, 1242, 1260, 1336, 1418, 1433, 1486, 1550, 1639, 2021, 3045, 3089, 3150, 3223, 3258, 3269, 3295
Zero-point energy: 331.4 kJ/mol
Entropy at 298.15 K (vibrations below 60 cm^-1 counted as 60): 420.0 J/(mol K)
Rotational constants (GHz): 2.294, 0.331, 0.298

BrCC=C=CCc1ccccc1, C11H11Br

Harmonic vibrations (cm^-1): 10, 27, 44, 67, 141, 180, 208, 286, 314, 334, 410, 482, 532, 562, 573, 619, 628, 711, 759, 768, 837, 843, 860, 897, 923, 932, 989, 1006, 1008, 1019, 1048, 1052, 1102, 1146, 1172, 1174, 1196, 1199, 1228, 1236, 1300, 1333, 1337, 1363, 1453, 1486, 1487, 1490, 1532, 1634, 1653, 2022, 3053, 3106, 3109, 3154, 3161, 3164, 3170, 3185, 3186, 3195, 3208
Zero-point energy: 486.3 kJ/mol
Entropy at 298.15 K (vibrations below 60 cm^-1 counted as 60): 461.6 J/(mol K)
Rotational constants (GHz): 1.203, 0.295, 0.249